Computed conformers (gas phase, atoms numbered as in the SMILES, hydrogens last, ±0.004 eV)

**CO[C@@](/C=N\O)(CO)c1ccccc1**

conformer	shape	energy above the lowest (eV)
1	C1-O2-C3-C4 -69°; O2-C3-C4-N5 152°; C4-N5-O6-H19 179°; O2-C3-C7-O8 -76°; C3-C7-O8-H22 -79°; hydrogen bond O8-H···O6 2.02 Å	0.000
2	C1-O2-C3-C4 176°; O2-C3-C4-N5 -178°; C4-N5-O6-H19 178°; O2-C3-C7-O8 -50°; C3-C7-O8-H22 38°; hydrogen bond O8-H···O2 2.18 Å	0.040
3	C1-O2-C3-C4 -74°; O2-C3-C4-N5 148°; C4-N5-O6-H19 -178°; O2-C3-C7-O8 47°; C3-C7-O8-H22 56°	0.069
4	C1-O2-C3-C4 47°; O2-C3-C4-N5 50°; C4-N5-O6-H19 178°; O2-C3-C7-O8 176°; C3-C7-O8-H22 -69°	0.100

**CO[C@@H](/C=N/O)[Si@@](C)(CN)c1ncsc1O**

conformer	shape	energy above the lowest (eV)
1	C1-O2-C3-C4 72°; O2-C3-C4-N5 10°; C4-N5-O6-H22 -178°; O2-C3-Si7-C8 55°; C3-Si7-C9-N10 65°; hydrogen bond O16-H···O2 1.73 Å	0.000
2	C1-O2-C3-C4 70°; O2-C3-C4-N5 12°; C4-N5-O6-H22 -180°; O2-C3-Si7-C8 -64°; C3-Si7-C9-N10 98°; hydrogen bond O16-H···N10 1.73 Å	0.051
3	C1-O2-C3-C4 -71°; O2-C3-C4-N5 107°; C4-N5-O6-H22 -178°; O2-C3-Si7-C8 140°; C3-Si7-C9-N10 61°; hydrogen bond O16-H···N10 1.70 Å	0.054
4	C1-O2-C3-C4 67°; O2-C3-C4-N5 -130°; C4-N5-O6-H22 -180°; O2-C3-Si7-C8 176°; C3-Si7-C9-N10 67°; hydrogen bond O16-H···O2 1.70 Å	0.090
5	C1-O2-C3-C4 69°; O2-C3-C4-N5 25°; C4-N5-O6-H22 -180°; O2-C3-Si7-C8 84°; C3-Si7-C9-N10 72°; hydrogen bond O16-H···N10 1.69 Å	0.090

**CO[C@@H](/C=N/O)[Si@](C)(CN)c1ncsc1O**

conformer	shape	energy above the lowest (eV)
1	C1-O2-C3-C4 172°; O2-C3-C4-N5 -143°; C4-N5-O6-H22 -173°; O2-C3-Si7-C8 -42°; C3-Si7-C9-N10 -55°; hydrogen bond N10-H···N5 2.27 Å; hydrogen bond O16-H···N10 1.68 Å	0.000
2	C1-O2-C3-C4 156°; O2-C3-C4-N5 -143°; C4-N5-O6-H22 -176°; O2-C3-Si7-C8 -14°; C3-Si7-C9-N10 -176°; hydrogen bond O16-H···N10 1.69 Å	0.139
3	C1-O2-C3-C4 70°; O2-C3-C4-N5 -135°; C4-N5-O6-H22 -180°; O2-C3-Si7-C8 -59°; C3-Si7-C9-N10 -61°; hydrogen bond O16-H···O2 1.73 Å	0.160
4	C1-O2-C3-C4 69°; O2-C3-C4-N5 -131°; C4-N5-O6-H22 -179°; O2-C3-Si7-C8 -62°; C3-Si7-C9-N10 -179°; hydrogen bond O16-H···O2 1.71 Å	0.173
5	C1-O2-C3-C4 71°; O2-C3-C4-N5 14°; C4-N5-O6-H22 -177°; O2-C3-Si7-C8 176°; C3-Si7-C9-N10 172°; hydrogen bond O16-H···O2 1.74 Å	0.264